Isomers, calculated (gas phase, 298.15 K, machine-learned potential, ±0.2 kcal/mol):

C15H15NO2:

isomer	ΔH relative to the lowest isomer listed (kcal/mol)
COc1ccc(/C=N/COc2ccccc2)cc1	0.0
COc1ccc(/C=N\COc2ccccc2)cc1	7.5

C6H8F2O4S:

isomer	ΔH relative to the lowest isomer listed (kcal/mol)
CS(=O)(=O)/C=C\C(=O)OCC(F)F	2.2
CS(=O)(=O)/C=C/C(=O)OCC(F)F	0.0

C3H10N2O2S:

isomer	ΔH relative to the lowest isomer listed (kcal/mol)
CCNS(=O)(=O)CN	2.8
CNS(=O)(=O)CCN	4.7
CN(C)CS(N)(=O)=O	11.3
CCS(=O)(=O)NCN	0.0
CS(=O)(=O)NCCN	2.9

C9H19N:

isomer	ΔH relative to the lowest isomer listed (kcal/mol)
CC(C)[C@H]1N[C@H]1C(C)(C)C	6.2
CC(C)[C@H]1N[C@@H]1C(C)(C)C	0.0

C12H9F3O2:

isomer	ΔH relative to the lowest isomer listed (kcal/mol)
O=C/C=C\C(=O)Cc1ccc(C(F)(F)F)cc1	2.9
O=C/C=C/C(=O)Cc1ccc(C(F)(F)F)cc1	0.0

C7H9NO:

isomer	ΔH relative to the lowest isomer listed (kcal/mol)
C=C/C=C\[C@H](O)CC#N	1.6
C=C/C=C/[C@H](O)CC#N	0.0